**Electron affinities of radicals (calculated, gas phase, 298.15 K, from a machine-learned potential, ±0.5 kcal/mol)**

radical	anion	electron affinity (kcal/mol)
[NH]Cc1ccc(-c2ccc(F)cc2)cc1	[NH-]Cc1ccc(-c2ccc(F)cc2)cc1	26.5
C1[N]c2nn[nH]c21	C1[N-]c2nn[nH]c21	36.3
CC(=O)OC1C[C](C#N)CO1	CC(=O)OC1C[C-](C#N)CO1	42.7
CCC1CC(C[O])CO1	CCC1CC(C[O-])CO1	47.7
C=Cc1cccc([CH]C(=O)O)c1	C=Cc1cccc([CH-]C(=O)O)c1	49.9
[CH2]C(=O)OC1CC(C#N)CO1	[CH2-]C(=O)OC1CC(C#N)CO1	53.0
C1NC2=C1[N]N=N2	C1Nc2nn[n-]c21	63.8
C=Cc1cccc(CC([O])=O)c1	C=Cc1cccc(CC(=O)[O-])c1	83.3
Cc1ccnc(CO)c1C([O])=O	Cc1ccnc(CO)c1C(=O)[O-]	95.7